Weakest bonds (calculated, isolated molecules, 298.15 K, ±0.5 kcal/mol)

molecule: weakest bond, bond dissociation enthalpy (kcal/mol)
COOC(=O)CBr: O-O, 36.8
CC(C)(C)c1ccc(O[N+](=O)[O-])cc1: N-O, 17.0
methyl hydroperoxide (COO): O-O, 44.1
CSCc1cccc(N[N+](=O)[O-])c1: N-N, 34.9
COOC1CCCO1: O-O, 38.7